Distorted molecules: calculated forces (eV/Å, ±0.009) and positions (Å); atoms in the order of the SMILES, hydrogens last

# O=C(O)C/C=C/C=C/C=C/[N+](=O)[O-]

Energy above the relaxed shape: 1.64 eV

atom Fx Fy Fz x y z
O1 -0.60 -1.08 3.32 -4.26 0.91 -0.85
C2 -0.19 1.48 -2.38 -4.25 0.66 0.37
O3 -1.01 0.00 -3.13 -5.35 0.42 1.16
C4 -0.73 -0.60 1.99 -3.00 0.76 1.20
C5 -3.01 5.52 -4.28 -1.74 0.86 0.47
C6 0.72 -4.60 5.19 -0.69 0.16 0.57
C7 3.03 1.70 -4.68 0.50 0.25 -0.06
C8 -0.32 -1.92 3.35 1.56 -0.57 -0.06
C9 2.28 -2.78 1.38 2.75 -0.41 -0.80
C10 -1.98 -1.12 1.65 3.88 -1.18 -0.65
N11 2.28 -0.39 -0.45 5.02 -0.99 -1.44
O12 -0.85 -0.14 0.44 5.96 -1.79 -1.29
O13 -0.71 1.09 -0.67 5.11 -0.07 -2.22
H14 1.95 0.07 1.87 -6.13 0.41 0.48
H15 -0.05 0.35 -0.69 -3.13 1.57 1.94
H16 0.32 -0.38 -0.45 -3.04 -0.06 1.93
H17 -0.48 -1.91 2.21 -1.69 1.70 -0.41
H18 0.24 0.44 -1.10 -0.74 -0.59 1.43
H19 -0.32 -0.26 0.86 0.57 1.00 -0.89
H20 -0.14 0.70 -1.13 1.60 -1.36 0.75
H21 0.07 2.61 -2.43 2.84 0.33 -1.47
H22 -0.49 1.24 -0.88 4.03 -2.05 0.05

# CO[C@H]1C(=O)N[C@@H]1OC(F)(F)F

Energy above the relaxed shape: 0.29 eV

atom Fx Fy Fz x y z
C1 1.35 -1.20 -0.53 1.00 -2.51 0.05
O2 0.42 -0.55 -0.66 0.77 -1.25 -0.52
C3 -0.58 1.45 0.66 0.22 -0.39 0.38
C4 -2.52 1.52 -3.44 1.20 0.27 1.41
O5 2.49 -1.39 2.93 1.96 -0.08 2.21
N6 -1.07 -0.23 -0.47 0.95 1.52 0.86
C7 1.42 -0.03 2.31 0.02 1.06 -0.19
O8 0.95 -0.47 0.03 -1.26 1.66 -0.03
C9 -1.16 -0.09 -0.12 -2.05 1.45 -1.09
F10 0.00 -0.18 0.35 -2.22 0.15 -1.38
F11 0.00 -0.08 -0.17 -3.23 1.98 -0.80
F12 0.33 0.56 -0.42 -1.60 1.98 -2.20
H13 -0.25 0.22 -0.18 1.70 -2.47 0.90
H14 -0.48 0.77 0.56 1.48 -3.17 -0.73
H15 -0.52 0.03 0.13 0.10 -3.00 0.37
H16 -0.22 -0.20 0.25 -0.71 -0.75 0.81
H17 -0.04 -0.26 0.03 1.30 2.45 1.04
H18 -0.12 0.14 -1.25 0.46 1.21 -1.14